Computed positions (bohr) and forces (hartree/bohr, ±0.00018), a distorted molecule. Atoms in the order of the SMILES, hydrogens last

**C#Cc1ccnc(CN)n1**

Energy above the relaxed shape: 0.0092 hartree

atom	x (bohr)	y (bohr)	z (bohr)	Fx (hartree/bohr)	Fy (hartree/bohr)	Fz (hartree/bohr)
C1	5.192	0.428	-4.820	0.0230	-0.0016	-0.0290
C2	3.604	0.786	-3.229	0.0073	-0.0050	-0.0049
C3	1.776	1.204	-1.326	-0.0157	0.0137	0.0213
C4	1.246	3.659	-0.429	0.0303	-0.0204	-0.0421
C5	-0.558	3.891	1.294	-0.0438	0.0124	0.0619
N6	-1.803	1.944	2.401	0.0066	-0.0076	-0.0211
C7	-1.209	-0.325	1.415	-0.0025	0.0064	0.0143
C8	-2.540	-2.622	2.522	0.0011	0.0129	-0.0036
N9	-2.891	-4.777	0.912	0.0024	-0.0025	-0.0286
N10	0.528	-0.745	-0.344	0.0055	-0.0140	-0.0136
H11	6.585	0.190	-6.377	-0.0218	0.0027	0.0261
H12	2.197	5.238	-1.215	0.0065	0.0116	-0.0043
H13	-1.094	5.718	2.116	0.0049	-0.0051	-0.0086
H14	-1.496	-3.226	4.153	0.0076	-0.0013	0.0102
H15	-4.335	-1.955	3.198	-0.0088	0.0013	0.0039
H16	-1.204	-5.174	0.039	-0.0072	0.0004	0.0070
H17	-4.030	-4.272	-0.583	0.0048	-0.0040	0.0111